**Bond strengths (calculated, gas phase, 298.15 K, some bonds left out, machine-learned potential, ±0.5 kcal/mol)**

**COC(O)C(=O)OCC(=O)O**

bond	radicals formed	bond dissociation enthalpy (kcal/mol)
O-H	COC(O)C(=O)OCC([O])=O + hydrogen atom, [H]	111.8
O-H	COC([O])C(=O)OCC(=O)O + hydrogen atom, [H]	109.6
C-O	COC(O)C(=O)OC[C]=O + hydroxyl radical, [OH]	109.3
C-O	COC(O)[C]=O + [O]CC(=O)O	102.6
C-H	[CH2]OC(O)C(=O)OCC(=O)O + hydrogen atom, [H]	97.8
C-H	COC(O)C(=O)O[CH]C(=O)O + hydrogen atom, [H]	93.7
C-C	CO[CH]O + O=[C]OCC(=O)O	90.2
C-O	CO[CH]C(=O)OCC(=O)O + hydroxyl radical, [OH]	90.0
C-C	[CH2]OC(=O)C(O)OC + O=[C]O	89.8
C-O	methyl radical, [CH3] + [O]C(O)C(=O)OCC(=O)O	85.5
C-H	CO[C](O)C(=O)OCC(=O)O + hydrogen atom, [H]	84.7
C-O	methoxy radical, C[O] + O=C(O)COC(=O)[CH]O	75.6

**C=CS(=O)(=O)CCN**

bond	radicals formed	bond dissociation enthalpy (kcal/mol)
C-H	C=[C]S(=O)(=O)CCN + hydrogen atom, [H]	111.2
C-H	[CH]=CS(=O)(=O)CCN + hydrogen atom, [H]	111.0
N-H	C=CS(=O)(=O)CC[NH] + hydrogen atom, [H]	101.1
C-H	C=CS(=O)(=O)[CH]CN + hydrogen atom, [H]	99.7
C-H	C=CS(=O)(=O)C[CH]N + hydrogen atom, [H]	89.0
C-C	[CH2]S(=O)(=O)C=C + [CH2]N	86.1
C-N	[CH2]CS(=O)(=O)C=C + amino radical, [NH2]	85.8
C-S	vinyl radical, [CH]=C + NCC[S](=O)=O	79.7
C-S	C=C[S](=O)=O + [CH2]CN	73.0

**O=[N+]([O-])c1ccon1**

bond	radicals formed	bond dissociation enthalpy (kcal/mol)
C-H	O=[N+]([O-])c1[c]con1 + hydrogen atom, [H]	124.0
C-H	O=[N+]([O-])c1c[c]on1 + hydrogen atom, [H]	119.9
C-N	O=[N+][O-] + [c]1ccon1	68.7

**COc1cccc(CCl)c1**

bond	radicals formed	bond dissociation enthalpy (kcal/mol)
C-H	COc1cc[c]c(CCl)c1 + hydrogen atom, [H]	114.0
C-H	COc1[c]c(CCl)ccc1 + hydrogen atom, [H]	113.1
C-H	COc1[c]ccc(CCl)c1 + hydrogen atom, [H]	113.0
C-H	COc1c[c]cc(CCl)c1 + hydrogen atom, [H]	112.7
C-O	methoxy radical, C[O] + ClCc1c[c]ccc1	102.1
C-C	COc1c[c]ccc1 + [CH2]Cl	100.6
C-H	[CH2]Oc1cccc(CCl)c1 + hydrogen atom, [H]	97.7
C-H	COc1cccc([CH]Cl)c1 + hydrogen atom, [H]	85.9
C-Cl	[CH2]c1cccc(OC)c1 + chlorine atom, [Cl]	71.5
C-O	methyl radical, [CH3] + [O]c1cccc(CCl)c1	65.6